## Enthalpies of isomers of C10H13NO (calculated, gas phase, 298.15 K, ±0.2 kcal/mol)

| isomer | enthalpy above the lowest of these (kcal/mol) |
| --- | --- |
| CC(=O)C[C@@H]1C=CCC[C@@H]1C#N | 0.0 |
| CC(=O)C[C@@H]1C=CCC[C@H]1C#N | 1.1 |